## Conformers (computed, gas phase, atoms numbered as in the SMILES, hydrogens last, ±0.4 kJ/mol)

### OC[C@@H]1C=CCOO1

| conformer | shape | ΔE (kJ/mol) |
| --- | --- | --- |
| 1 | H9-O1-C2-C3 -55°; O1-C2-C3-C4 -177° | 0.00 |
| 2 | H9-O1-C2-C3 -56°; O1-C2-C3-C4 -176° | 4.12 |
| 3 | H9-O1-C2-C3 45°; O1-C2-C3-C4 53°; hydrogen bond O1-H···O7 2.08 Å | 4.23 |
| 4 | H9-O1-C2-C3 55°; O1-C2-C3-C4 53° | 5.49 |
| 5 | H9-O1-C2-C3 175°; O1-C2-C3-C4 -61° | 10.85 |

### C=C(C)[C@@]1(N)[C@@H](OCOC2CCCC2)[C@@H]1C(=O)N(C)c1cnon1

| conformer | shape | ΔE (kJ/mol) |
| --- | --- | --- |
| 1 | C1-C2-C4-N5 -15°; C2-C4-N5-H30 179°; C4-C6-O7-C8 -116°; C6-O7-C8-O9 58°; O7-C8-O9-C10 71°; hydrogen bond N5-H···O17 2.26 Å | 0.00 |
| 2 | C1-C2-C4-N5 -20°; C2-C4-N5-H30 -61°; C4-C6-O7-C8 -86°; C6-O7-C8-O9 -71°; O7-C8-O9-C10 -68°; hydrogen bond N5-H···O17 2.26 Å | 1.97 |
| 3 | C1-C2-C4-N5 110°; C2-C4-N5-H30 -179°; C4-C6-O7-C8 167°; C6-O7-C8-O9 -65°; O7-C8-O9-C10 159°; hydrogen bond N5-H···O17 2.20 Å | 10.35 |
| 4 | C1-C2-C4-N5 108°; C2-C4-N5-H30 -59°; C4-C6-O7-C8 157°; C6-O7-C8-O9 -137°; O7-C8-O9-C10 70°; hydrogen bond N5-H···O17 2.17 Å | 15.96 |
| 5 | C1-C2-C4-N5 105°; C2-C4-N5-H30 43°; C4-C6-O7-C8 -101°; C6-O7-C8-O9 152°; O7-C8-O9-C10 70° | 24.86 |

### C=C(C)[C@@]1(N)[C@H](C(=O)N(C)c2cnon2)[C@@H]1OCOC1CCCC1

| conformer | shape | ΔE (kJ/mol) |
| --- | --- | --- |
| 1 | C1-C2-C4-N5 -122°; C2-C4-N5-H30 83°; C4-C6-C7-O8 43°; C6-C7-N9-C10 1°; C7-N9-C11-C12 5°; hydrogen bond N5-H···O17 2.29 Å | 0.00 |
| 2 | C1-C2-C4-N5 121°; C2-C4-N5-H30 85°; C4-C6-C7-O8 44°; C6-C7-N9-C10 0°; C7-N9-C11-C12 2°; hydrogen bond N5-H···O17 2.26 Å | 6.79 |
| 3 | C1-C2-C4-N5 -122°; C2-C4-N5-H30 83°; C4-C6-C7-O8 48°; C6-C7-N9-C10 177°; C7-N9-C11-C12 135°; hydrogen bond N5-H···O17 2.29 Å | 7.40 |
| 4 | C1-C2-C4-N5 -123°; C2-C4-N5-H30 84°; C4-C6-C7-O8 44°; C6-C7-N9-C10 172°; C7-N9-C11-C12 131°; hydrogen bond N5-H···O17 2.29 Å | 7.68 |
| 5 | C1-C2-C4-N5 -122°; C2-C4-N5-H30 85°; C4-C6-C7-O8 44°; C6-C7-N9-C10 1°; C7-N9-C11-C12 2°; hydrogen bond N5-H···O17 2.27 Å | 13.79 |